**Reaction enthalpies from bond strengths (computed, gas phase, 298.15 K, bond dissociation enthalpies in kcal/mol, machine-learned potential, ±0.5 kcal/mol)**

C#CC(N)C(=O)NCC(F)(F)F + [H][H] → C#CCC(=O)NCC(F)(F)F + N: ΔH -19.0 kcal/mol
  broken: C-N in C#CC(N)C(=O)NCC(F)(F)F 70.9, H-H in [H][H] 104.1
  formed: C-H in C#CCC(=O)NCC(F)(F)F 86.8, N-H in N 107.2